Effects of one substituent, calculated (isolated molecules, 298.15 K, ±0.03 eV)

Bond dissociation enthalpy:

substituent	molecule	product	bond dissociation enthalpy (eV)
carboxy	O=C(O)CNS(=O)(=O)c1cccc(Br)c1	O=C(O)CN[S](=O)=O + Brc1c[c]ccc1	3.691
ethyl	CCCNS(=O)(=O)c1cccc(Br)c1	CCCN[S](=O)=O + Brc1c[c]ccc1	3.658
chloro	O=S(=O)(NCCl)c1cccc(Br)c1	O=[S](=O)NCCl + Brc1c[c]ccc1	3.681
phenyl	O=S(=O)(NCc1ccccc1)c1cccc(Br)c1	O=[S](=O)NCc1ccccc1 + Brc1c[c]ccc1	3.722
acetyl	CC(=O)CNS(=O)(=O)c1cccc(Br)c1	CC(=O)CN[S](=O)=O + Brc1c[c]ccc1	3.674

Proton affinity:

substituent	molecule	product	proton affinity (eV)
carbamoyl	NC(=O)c1ccnc(-c2ccccc2)n1	NC(=O)c1cc[nH+]c(-c2ccccc2)n1	9.433
mercapto	Sc1ccnc(-c2ccccc2)n1	Sc1cc[nH+]c(-c2ccccc2)n1	9.677
dimethylamino	CN(C)c1ccnc(-c2ccccc2)n1	CN(C)c1cc[nH+]c(-c2ccccc2)n1	10.314
H	c1ccc(-c2ncccn2)cc1	c1ccc(-c2nccc[nH+]2)cc1	9.543
amino	Nc1ccnc(-c2ccccc2)n1	Nc1cc[nH+]c(-c2ccccc2)n1	10.081

substituent	molecule	product	proton affinity (eV)
ethynyl	C#Cc1ccnc(CO)n1	C#Cc1cc[nH+]c(CO)n1	9.581
H	OCc1ncccn1	OCc1nccc[nH+]1	9.538
trifluoromethyl	OCc1nccc(C(F)(F)F)n1	OCc1nc(C(F)(F)F)cc[nH+]1	9.215
acetoxy	CC(=O)Oc1ccnc(CO)n1	CC(=O)Oc1cc[nH+]c(CO)n1	9.700
fluoro	OCc1nccc(F)n1	OCc1nc(F)cc[nH+]1	9.371